Conformers, calculated (gas phase, atoms numbered as in the SMILES, hydrogens last, from a machine-learned potential, ±0.4 kJ/mol)

**N#CCC#CCc1ccc([N+](=O)[O-])cc1**

conformer	shape	energy above the lowest (kJ/mol)
1	C5-C6-C7-C8 107°; C9-C10-N11-O12 179°	0.00
2	C5-C6-C7-C8 86°; C9-C10-N11-O12 -179°	0.09
3	C5-C6-C7-C8 91°; C9-C10-N11-O12 -1°	0.12
4	C5-C6-C7-C8 86°; C9-C10-N11-O12 179°	0.14
5	C5-C6-C7-C8 -87°; C9-C10-N11-O12 -1°	0.47

**N#CCCC#CC=O**

conformer	shape	energy above the lowest (kJ/mol)
1	C2-C3-C4-C5 -180°	0.00
2	C2-C3-C4-C5 63°	2.46

**N#CCCC#CCCl**

conformer	shape	energy above the lowest (kJ/mol)
1	C2-C3-C4-C5 180°	0.00
2	C2-C3-C4-C5 -63°	1.29

**N#CCCC#CCl**

conformer	shape	energy above the lowest (kJ/mol)
1	C2-C3-C4-C5 -180°	0.00
2	C2-C3-C4-C5 64°	2.37

**N#CCCC#Cc1ccccc1**

conformer	shape	energy above the lowest (kJ/mol)
1	C2-C3-C4-C5 -180°	0.00
2	C2-C3-C4-C5 -61°	1.24

**N#Cc1ccc(C#CC[C@@H]2CO2)cc1**

conformer	shape	energy above the lowest (kJ/mol)
1	C8-C9-C10-C11 -95°	0.00
2	C8-C9-C10-C11 -95°	0.02
3	C8-C9-C10-C11 23°	0.23
4	C8-C9-C10-C11 148°	1.45